Bond lengths and angles of O=C(C[N+](=O)[O-])O/N=C/C(F)(F)F (calculated, gas phase, atoms numbered as in the SMILES, hydrogens last):

bond: length (Å)
O1=C2: 1.190
C2-C3: 1.512
C3-N4: 1.494
N4=O5: 1.220
N4-O6: 1.215
C2-O7: 1.371
O7-N8: 1.399
N8=C9: 1.267
C9-C10: 1.503
C10-F11: 1.321
C10-F12: 1.336
C10-F13: 1.333
C3-H14: 1.084
C3-H15: 1.085
C9-H16: 1.084

angle: value (degrees)
O1-C2-C3: 123.8
O1-C2-O7: 118.4
C3-C2-O7: 117.7
C2-C3-N4: 111.8
C3-N4-O5: 117.1
C3-N4-O6: 116.5
O5-N4-O6: 126.3
C2-O7-N8: 112.6
O7-N8-C9: 109.8
N8-C9-C10: 118.0
C9-C10-F11: 112.9
C9-C10-F12: 109.5
C9-C10-F13: 109.7
F11-C10-F12: 108.5